Distorted molecules, calculated positions (Å) and forces (eV/Å, ±0.009). Atoms in the order of the SMILES, hydrogens last

NC(=O)CC[N+](=O)[O-]

Energy above the relaxed shape: 1.277 eV

14
positions, forces
N -1.055 1.243 1.588 2.047 -0.324 0.662
C 0.089 0.444 1.222 -18.852 -1.713 -6.419
O 1.097 0.542 1.565 15.586 1.681 5.466
C -0.455 -0.702 0.251 1.151 0.216 0.500
C 0.635 -0.991 -0.748 -0.208 -0.184 -0.084
N 0.774 0.115 -1.755 -0.038 -0.008 0.015
O 1.629 -0.037 -2.607 0.037 0.010 -0.044
O 0.031 1.081 -1.660 0.044 -0.001 -0.015
H -1.897 1.301 1.048 0.290 -0.150 -0.222
H -0.785 2.056 2.115 -0.327 0.223 0.026
H -0.580 -1.591 0.873 0.017 0.002 -0.006
H -1.403 -0.504 -0.246 0.105 0.291 0.206
H 1.605 -1.059 -0.265 0.058 -0.046 -0.037
H 0.453 -1.888 -1.333 0.089 0.004 -0.048

O=[N+]([O-])c1ccc([C@@H]2CS2)cc1

Energy above the relaxed shape: 3.495 eV

19
positions, forces
O 2.311 -3.084 1.653 -0.869 0.443 -1.560
N 1.364 -3.124 0.800 4.299 7.461 4.857
O 0.830 -4.073 0.517 -3.780 -6.152 -2.890
C 0.791 -1.744 0.404 -0.781 -1.502 -2.665
C 1.378 -0.523 0.775 2.511 -6.991 2.575
C 0.822 0.580 0.449 -3.573 4.458 -1.708
C -0.311 0.563 -0.329 -2.540 0.072 -3.979
C -0.854 1.937 -0.907 0.386 -1.841 1.619
C -1.110 3.060 0.089 -0.055 -2.598 -0.968
S -2.586 2.227 -0.630 -0.358 0.587 0.490
C -0.922 -0.664 -0.931 3.851 1.774 3.439
C -0.306 -1.879 -0.543 7.663 16.779 4.871
H 2.181 -0.610 1.485 0.361 0.096 -0.021
H 1.045 1.534 0.843 0.933 0.727 0.307
H -0.570 2.119 -1.935 0.336 0.302 0.167
H -0.875 2.758 1.111 -0.197 0.580 -0.227
H -0.915 4.012 -0.301 0.109 1.312 0.080
H -1.820 -0.513 -1.440 -1.116 -0.285 -0.970
H -0.689 -2.616 -0.701 -7.180 -15.222 -3.417

CC(=O)C[C@@H]1C=CCC[C@H]1C1CCC1

Energy above the relaxed shape: 2.174 eV

34
positions, forces
C -0.248 -0.418 -3.438 -0.024 -0.008 -0.003
C 0.028 0.928 -2.813 0.061 0.019 -0.004
O 0.993 1.586 -3.139 -0.038 -0.008 -0.004
C -0.935 1.408 -1.752 0.072 0.026 0.036
C -0.995 0.474 -0.529 -0.011 -0.409 0.116
C -2.086 0.929 0.401 0.023 0.019 0.074
C -1.868 1.467 1.604 0.013 0.001 -0.029
C -0.498 1.687 2.170 -0.002 -0.073 0.061
C 0.579 1.580 1.095 0.038 -0.188 0.157
C 0.357 0.366 0.192 1.317 1.560 -1.975
C 0.698 -0.907 0.764 -8.600 -0.757 6.895
C 0.606 -2.260 0.191 1.671 -0.700 -1.846
C 1.558 -2.746 1.306 -0.093 -0.184 0.211
C 1.764 -1.269 1.707 2.583 -0.039 -0.782
H 0.374 -0.546 -4.318 0.003 -0.003 0.005
H -0.017 -1.206 -2.719 0.007 0.000 -0.010
H -1.302 -0.519 -3.699 0.009 0.000 0.003
H -1.933 1.474 -2.195 -0.010 -0.013 0.024
H -0.633 2.409 -1.449 -0.002 -0.009 -0.009
H -1.269 -0.524 -0.890 -0.016 0.000 0.019
H -3.105 0.814 0.048 0.027 -0.012 -0.004
H -2.717 1.756 2.213 0.003 0.004 -0.006
H -0.453 2.667 2.648 0.015 0.009 -0.021
H -0.315 0.958 2.968 -0.030 0.000 -0.041
H 1.566 1.521 1.554 0.017 0.022 0.016
H 0.569 2.486 0.486 -0.018 -0.075 -0.030
H 1.156 0.351 -0.557 0.093 1.095 -0.835
H -0.395 -1.022 1.664 2.223 0.194 -1.799
H -0.283 -2.851 -0.018 -0.211 0.547 0.139
H 1.153 -2.090 -0.739 0.321 -1.025 -0.602
H 2.433 -3.322 1.015 -0.046 0.039 0.003
H 1.013 -3.290 2.077 -0.011 0.023 -0.005
H 2.616 -0.833 1.180 1.079 -0.384 0.446
H 1.840 -1.029 2.765 -0.465 0.332 -0.202

C=C[C@@H](OC/C=C\C(=C)C)c1ccncc1

Energy above the relaxed shape: 8.554 eV

33
positions, forces
C 2.359 3.429 0.001 6.833 8.706 0.212
C 2.393 2.327 0.428 -4.025 -12.928 5.023
C 0.993 1.297 0.238 1.190 5.938 6.204
O 0.126 2.009 -0.587 4.083 0.152 -0.380
C -0.974 1.286 -0.857 -3.118 3.179 3.725
C -1.805 1.367 0.513 3.651 -9.999 -9.598
C -2.402 0.301 0.871 -5.472 -4.493 6.341
C -2.748 -1.154 0.422 3.458 4.049 -4.325
C -2.785 -1.411 -0.929 -1.039 3.596 1.820
C -2.405 -2.194 1.295 0.073 -2.852 4.330
C 1.547 0.031 -0.028 -0.419 -1.637 -4.656
C 2.067 -0.079 -1.382 0.109 -8.970 4.142
C 2.403 -1.391 -1.935 -1.656 -0.735 5.945
N 2.275 -2.623 -1.169 -1.269 2.869 2.513
C 1.745 -2.436 0.160 0.507 5.244 -4.260
C 1.287 -1.106 0.671 1.542 -3.203 0.110
H 3.271 4.010 0.233 -0.723 0.330 -0.251
H 1.735 3.786 -0.595 -5.426 3.082 -4.958
H 3.025 1.966 1.209 0.637 -0.416 -0.057
H 0.409 1.352 1.419 1.926 -0.539 -3.063
H -1.451 1.907 -1.532 -1.500 0.692 -1.792
H -0.771 0.379 -1.243 0.324 -3.355 -0.947
H -1.968 2.157 0.887 -1.368 10.680 5.227
H -2.940 0.416 2.058 1.194 -0.191 -3.203
H -2.979 -0.562 -1.622 0.287 -0.958 0.393
H -2.795 -2.384 -1.243 -0.125 -2.198 -1.036
H -2.548 -3.171 0.926 -0.313 -1.086 -1.331
H -1.412 -2.351 1.806 -0.653 1.304 -0.660
H -3.145 -2.232 2.106 0.242 0.298 0.457
H 2.150 0.549 -2.083 0.454 5.921 -4.381
H 2.807 -1.600 -2.865 0.531 0.177 -1.755
H 1.506 -3.165 0.829 -0.059 -2.773 0.986
H 0.855 -1.084 1.688 0.125 0.115 -0.774